## Enthalpies of isomers of C14H21N (computed, isolated molecules, 298.15 K, ±0.2 kcal/mol)

isomer: enthalpy above the lowest of these (kcal/mol)
- CC(C)c1cccc(/C=C/CN(C)C)c1: 0.0
- CC(C)c1cccc(/C=C\CN(C)C)c1: 1.3